## Calculated conformers (isolated molecules, atoms numbered as in the SMILES, hydrogens last, from a machine-learned potential, ±0.1 kcal/mol)

### CC(C)(C)[C@@H]1CCC[C@H](c2ccccc2)C1

| conformer | shape | relative energy (kcal/mol) |
| --- | --- | --- |
| 1 | C1-C2-C5-C6 -179°; C8-C9-C10-C11 -59°; C2 on C5 equatorial; C10 on C9 equatorial | 0.00 |
| 2 | C1-C2-C5-C6 -67°; C8-C9-C10-C11 113° | 5.66 |
| 3 | C1-C2-C5-C6 -67°; C8-C9-C10-C11 -8° | 7.24 |

### CN(C)[C@@H]1CCC[C@@H]([Si](C)(C)C)C1

| conformer | shape | relative energy (kcal/mol) |
| --- | --- | --- |
| 1 | C1-N2-C4-C5 -59°; C7-C8-Si9-C10 -175°; N2 on C4 axial; Si9 on C8 equatorial | 0.00 |
| 2 | C1-N2-C4-C5 -156°; C7-C8-Si9-C10 54°; N2 on C4 axial; Si9 on C8 equatorial | 4.92 |
| 3 | C1-N2-C4-C5 52°; C7-C8-Si9-C10 -180°; N2 on C4 axial; Si9 on C8 equatorial | 4.98 |
| 4 | C1-N2-C4-C5 179°; C7-C8-Si9-C10 177° | 5.26 |
| 5 | C1-N2-C4-C5 59°; C7-C8-Si9-C10 -64° | 5.60 |

### CN(C)[C@@H]1CCC[C@H]([Si](C)(C)C)C1

| conformer | shape | relative energy (kcal/mol) |
| --- | --- | --- |
| 1 | C1-N2-C4-C5 72°; C7-C8-Si9-C10 -63°; N2 on C4 equatorial; Si9 on C8 equatorial | 0.00 |
| 2 | C1-N2-C4-C5 -72°; C7-C8-Si9-C10 57°; N2 on C4 equatorial; Si9 on C8 equatorial | 0.05 |
| 3 | C1-N2-C4-C5 -70°; C7-C8-Si9-C10 51° | 5.12 |
| 4 | C1-N2-C4-C5 -171°; C7-C8-Si9-C10 52° | 5.60 |

### CSCN(C=O)CN

| conformer | shape | relative energy (kcal/mol) |
| --- | --- | --- |
| 1 | C1-S2-C3-N4 -64°; S2-C3-N4-C5 111°; C3-N4-C5-O6 179°; C3-N4-C7-N8 -104°; N4-C7-N8-H17 -61° | 0.00 |
| 2 | C1-S2-C3-N4 -62°; S2-C3-N4-C5 104°; C3-N4-C5-O6 4°; C3-N4-C7-N8 92°; N4-C7-N8-H17 167° | 0.12 |
| 3 | C1-S2-C3-N4 -57°; S2-C3-N4-C5 114°; C3-N4-C5-O6 -175°; C3-N4-C7-N8 106°; N4-C7-N8-H17 81° | 0.88 |
| 4 | C1-S2-C3-N4 -88°; S2-C3-N4-C5 -101°; C3-N4-C5-O6 171°; C3-N4-C7-N8 -95°; N4-C7-N8-H17 48° | 1.03 |
| 5 | C1-S2-C3-N4 172°; S2-C3-N4-C5 96°; C3-N4-C5-O6 -172°; C3-N4-C7-N8 97°; N4-C7-N8-H17 62° | 1.16 |

### NCC[C@@H](CN)CC=O

| conformer | shape | relative energy (kcal/mol) |
| --- | --- | --- |
| 1 | H10-N1-C2-C3 180°; N1-C2-C3-C4 178°; C2-C3-C4-C5 61°; C3-C4-C5-N6 61°; C4-C5-N6-H19 -72° | 0.00 |
| 2 | H10-N1-C2-C3 70°; N1-C2-C3-C4 75°; C2-C3-C4-C5 -179°; C3-C4-C5-N6 -59°; C4-C5-N6-H19 -166° | 0.06 |
| 3 | H10-N1-C2-C3 177°; N1-C2-C3-C4 -176°; C2-C3-C4-C5 177°; C3-C4-C5-N6 -174°; C4-C5-N6-H19 68° | 0.08 |
| 4 | H10-N1-C2-C3 -71°; N1-C2-C3-C4 -53°; C2-C3-C4-C5 -178°; C3-C4-C5-N6 67°; C4-C5-N6-H19 -60° | 0.35 |
| 5 | H10-N1-C2-C3 180°; N1-C2-C3-C4 -54°; C2-C3-C4-C5 -180°; C3-C4-C5-N6 72°; C4-C5-N6-H19 -54° | 0.48 |

### CN(C)[C@@H]1[C@@H](NC(=O)[C@@H]2CCNC2)[C@@H]1OCc1c(F)nnn1C

| conformer | shape | relative energy (kcal/mol) |
| --- | --- | --- |
| 1 | C1-N2-C4-C5 -87°; C4-C5-N6-C7 124°; C5-N6-C7-O8 -7°; N6-C7-C9-C10 -125°; C5-C14-O15-C16 72° | 0.00 |
| 2 | C1-N2-C4-C5 150°; C4-C5-N6-C7 -88°; C5-N6-C7-O8 16°; N6-C7-C9-C10 85°; C5-C14-O15-C16 84° | 0.39 |
| 3 | C1-N2-C4-C5 148°; C4-C5-N6-C7 147°; C5-N6-C7-O8 6°; N6-C7-C9-C10 -158°; C5-C14-O15-C16 91° | 1.45 |
| 4 | C1-N2-C4-C5 15°; C4-C5-N6-C7 159°; C5-N6-C7-O8 -3°; N6-C7-C9-C10 67°; C5-C14-O15-C16 89°; hydrogen bond N6-H···N12 2.12 Å | 1.45 |
| 5 | C1-N2-C4-C5 156°; C4-C5-N6-C7 -78°; C5-N6-C7-O8 3°; N6-C7-C9-C10 75°; C5-C14-O15-C16 -172°; hydrogen bond N6-H···N12 2.14 Å | 2.33 |